Computed geometry and vibrations (isolated molecules, Å, at the energy minimum)

FC(F)(F)O[C@@H]1CNCOC1, C5H8F3NO2:

19
C5H8F3NO2
H -0.62 -2.10 -0.30
F 1.77 2.50 -1.79
H 1.49 -0.90 -0.30
C 0.35 -0.07 1.34
H 0.41 -1.03 1.87
H -0.55 -1.16 -1.79
H -1.98 0.43 -0.84
O -0.89 0.55 1.58
C -1.96 -0.23 1.06
O 0.64 0.92 -0.86
F 2.67 1.46 -0.12
H -1.96 -1.21 1.56
N -1.89 -0.46 -0.36
C -0.63 -1.09 -0.71
H -2.87 0.31 1.31
F 2.49 0.49 -2.02
C 1.86 1.33 -1.19
C 0.57 -0.34 -0.14
H 1.12 0.60 1.72

Frequencies (harmonic, cm-1): 34, 72, 100, 195, 214, 286, 358, 415, 448, 461, 522, 563, 592, 632, 674, 760, 826, 866, 902, 918, 930, 993, 1013, 1058, 1099, 1133, 1178, 1191, 1195, 1248, 1269, 1317, 1329, 1339, 1361, 1377, 1412, 1417, 1425, 1480, 1495, 1508, 1511, 2982, 3004, 3046, 3085, 3120, 3134, 3145, 3529
Zero-point energy: 384 kJ/mol
Entropy at 298.15 K (vibrations below 60 cm^-1 counted as 60): 405.3 J/(mol K)
Rotational constants (GHz): 2.267, 0.690, 0.643

CC(=O)c1ccc(CN)o1, C7H9NO2:

19
C7H9NO2
C 0.74 -1.01 -0.09
C 2.20 -1.01 -0.34
O -3.22 0.96 0.85
N 2.63 -0.31 -1.55
C -0.22 -1.98 -0.12
H -2.11 3.20 1.14
H 2.15 -0.69 -2.35
H -0.86 2.75 -0.06
H 2.53 -2.05 -0.40
H -0.06 -3.02 -0.33
H 2.35 0.67 -1.49
H -2.44 -1.77 0.24
H -0.58 2.41 1.64
C -1.46 -1.34 0.17
C -1.17 -0.02 0.37
O 0.18 0.19 0.22
H 2.72 -0.56 0.51
C -1.36 2.46 0.87
C -2.02 1.12 0.71

Frequencies (harmonic, cm-1): 51, 75, 114, 120, 146, 197, 249, 340, 369, 419, 492, 542, 627, 648, 666, 739, 820, 877, 892, 901, 941, 979, 995, 1031, 1045, 1103, 1122, 1161, 1234, 1265, 1319, 1368, 1384, 1398, 1417, 1472, 1481, 1485, 1570, 1635, 1669, 1741, 3051, 3062, 3114, 3122, 3171, 3258, 3276, 3502, 3587
Zero-point energy: 402 kJ/mol
Entropy at 298.15 K (vibrations below 60 cm^-1 counted as 60): 415.0 J/(mol K)
Rotational constants (GHz): 2.769, 0.827, 0.668

C=CCNC(=O)OCC, C6H11NO2:

20
C6H11NO2
H -0.50 1.60 -0.32
C -0.23 2.39 3.23
C -0.04 1.32 2.46
H -0.41 -1.52 -3.58
H -0.46 -2.54 -2.13
C 0.02 -0.34 -0.32
N -0.66 0.73 0.16
H -2.00 1.35 1.62
H 0.55 2.76 3.89
H 1.78 -1.70 -1.44
C 0.20 -2.07 -2.86
H -1.32 -0.26 1.82
C -1.09 0.76 1.55
H 0.73 -2.86 -3.40
H 1.86 -0.69 -2.90
H -1.17 2.92 3.24
O 0.53 -0.06 -1.54
H 0.91 0.80 2.47
C 1.19 -1.16 -2.18
O 0.13 -1.41 0.24

Frequencies (harmonic, cm-1): 24, 54, 80, 103, 121, 204, 257, 340, 354, 370, 441, 504, 532, 680, 695, 791, 808, 882, 911, 944, 952, 1015, 1032, 1066, 1126, 1168, 1183, 1209, 1263, 1307, 1315, 1343, 1379, 1402, 1428, 1462, 1482, 1494, 1501, 1515, 1555, 1695, 1785, 3048, 3065, 3085, 3122, 3124, 3133, 3142, 3153, 3162, 3236, 3643
Zero-point energy: 447 kJ/mol
Entropy at 298.15 K (vibrations below 60 cm^-1 counted as 60): 420.9 J/(mol K)
Rotational constants (GHz): 5.472, 0.671, 0.658

COCC(=S)Cc1ccc(C(F)(F)F)cc1, C11H11F3OS:

27
C11H11F3OS
C 2.24 1.37 2.43
F 1.77 -1.33 -3.86
H 1.80 -1.76 -1.42
C -0.93 -0.61 0.24
H 0.33 1.97 0.85
H 2.56 1.47 1.39
O 0.91 0.90 2.51
F -0.12 -0.66 -4.65
H 2.87 0.63 2.93
C -1.36 1.20 1.86
H -2.75 0.02 -0.70
S -2.67 2.14 1.95
H 1.00 -1.28 0.88
C 0.44 -1.46 -3.73
C 0.35 -1.11 0.03
C -1.31 -0.63 -2.15
C -1.43 -0.29 1.63
C -1.76 -0.38 -0.86
H 2.35 2.33 2.94
F 0.14 -2.72 -4.07
H -0.00 2.75 2.41
H -2.46 -0.61 1.75
H -1.95 -0.45 -3.00
C 0.02 1.79 1.89
C -0.03 -1.13 -2.35
C 0.81 -1.37 -1.26
H -0.80 -0.79 2.37

Frequencies (harmonic, cm-1): 8, 20, 41, 49, 73, 98, 122, 148, 193, 229, 245, 260, 311, 364, 374, 406, 419, 426, 432, 498, 545, 584, 602, 644, 646, 739, 771, 781, 833, 858, 862, 943, 977, 993, 998, 1010, 1039, 1090, 1111, 1136, 1161, 1178, 1186, 1205, 1206, 1214, 1222, 1232, 1266, 1279, 1329, 1337, 1351, 1358, 1415, 1449, 1476, 1479, 1496, 1501, 1518, 1557, 1629, 1666, 2963, 3000, 3055, 3062, 3070, 3133, 3144, 3182, 3194, 3211, 3212
Zero-point energy: 531 kJ/mol
Entropy at 298.15 K (vibrations below 60 cm^-1 counted as 60): 531.9 J/(mol K)
Rotational constants (GHz): 0.849, 0.223, 0.195